# Computed conformers of CC(=O)ON1CC[C@@H]([N+](=O)[O-])C1 (gas phase, atoms numbered as in the SMILES, hydrogens last, machine-learned potential, ±0.4 kJ/mol)

conformer: shape, ΔE (kJ/mol)
- 1: C1-C2-O4-N5 179°; C2-O4-N5-C6 171°; C7-C8-N9-O10 -33°, 0.0
- 2: C1-C2-O4-N5 -175°; C2-O4-N5-C6 -87°; C7-C8-N9-O10 -135°, 0.7
- 3: C1-C2-O4-N5 -177°; C2-O4-N5-C6 165°; C7-C8-N9-O10 -136°, 4.4
- 4: C1-C2-O4-N5 0°; C2-O4-N5-C6 -125°; C7-C8-N9-O10 -134°, 5.9